Calculated isomers (gas phase, 298.15 K):

C10H22N2 (±0.01 eV):

| isomer | ΔH relative to the lowest isomer listed (eV) |
| --- | --- |
| CN(C)[C@H]1CCCC[C@H]1N(C)C | 0.200 |
| CN(C)[C@H]1CCCC[C@@H]1N(C)C | 0.000 |

C3H8BrN (±0.011 eV):

| isomer | ΔH relative to the lowest isomer listed (eV) |
| --- | --- |
| CN(C)CBr | 0.517 |
| NCCCBr | 0.308 |
| C[C@H](N)CBr | 0.159 |
| CC[C@H](N)Br | 0.000 |

C12H13NO3 (±0.03 eV):

| isomer | ΔH relative to the lowest isomer listed (eV) |
| --- | --- |
| O=[N+]([O-])c1ccc([C@H](O)/C=C/C2CC2)cc1 | 4.133 |
| CC(=O)CCC(=O)O/N=C/c1ccccc1 | 1.274 |
| COC[C@H](O)C(=O)Cc1ccc(C#N)cc1 | 0.889 |
| CC(=O)OC[C@](O)(C#N)c1ccc(C)cc1 | 0.000 |